Geometry, computed (isolated molecules, Å, at the energy minimum)

CN(C)[C@]1(CO[C@@H]2N[C@H]2P(C)C)CC[C@H](CO)C1, C13H27N2O2P

Rotational constants (GHz): 0.799, 0.157, 0.155

45
CN(C)[C@]1(CO[C@@H]2N[C@H]2P(C)C)CC[C@H](CO)C1 C13H27N2O2P
C 0.498 -1.841 -0.681
N 0.716 -1.765 0.763
C 2.121 -2.029 1.043
C 0.170 -0.538 1.392
C 0.573 0.748 0.679
O -0.241 0.948 -0.472
C 0.207 2.005 -1.243
N -0.188 3.366 -0.884
C -0.800 2.691 -2.063
P -0.536 3.482 -3.694
C -0.641 1.969 -4.734
C 1.284 3.710 -3.657
C 0.565 -0.478 2.875
C -0.231 -1.611 3.517
C -1.574 -1.619 2.752
C -2.039 -3.024 2.391
O -1.112 -3.750 1.611
C -1.352 -0.706 1.520
H 1.145 -1.154 -1.240
H 0.712 -2.858 -1.006
H -0.532 -1.607 -0.926
H 2.785 -1.215 0.724
H 2.280 -2.219 2.100
H 2.411 -2.926 0.498
H 1.628 0.708 0.381
H 0.453 1.599 1.358
H 1.239 1.910 -1.567
H -0.839 3.320 -0.106
H -1.805 2.307 -1.918
H 0.009 1.174 -4.366
H -1.669 1.608 -4.757
H -0.354 2.219 -5.755
H 1.825 2.765 -3.587
H 1.590 4.220 -4.569
H 1.542 4.340 -2.808
H 1.637 -0.518 3.057
H 0.209 0.479 3.261
H -0.366 -1.462 4.587
H 0.279 -2.565 3.379
H -2.357 -1.184 3.377
H -2.222 -3.587 3.311
H -2.993 -2.953 1.856
H -0.426 -3.127 1.301
H -1.805 -1.110 0.617
H -1.798 0.276 1.687

CC(C)(C)C[C@H](CO)O[C@@H](N)c1[nH]ncc1OC(F)(F)F, C12H20F3N3O3

Rotational constants (GHz): 0.363, 0.261, 0.188

41
CC(C)(C)C[C@H](CO)O[C@@H](N)c1[nH]ncc1OC(F)(F)F C12H20F3N3O3
C -1.626 2.119 -2.927
C -1.126 1.132 -1.870
C -1.880 1.381 -0.566
C -1.407 -0.285 -2.369
C 0.381 1.393 -1.691
C 1.075 0.813 -0.469
C 2.496 1.358 -0.394
O 3.182 1.026 0.801
O 1.036 -0.615 -0.600
C 1.303 -1.454 0.498
N 2.752 -1.679 0.593
C 0.771 -1.008 1.823
N 1.245 0.019 2.565
N 0.605 0.175 3.732
C -0.306 -0.793 3.764
C -0.238 -1.556 2.589
O -0.942 -2.709 2.287
C -2.176 -2.521 1.767
F -2.717 -3.710 1.586
F -2.135 -1.889 0.594
F -2.963 -1.810 2.571
H -1.074 2.000 -3.861
H -2.683 1.954 -3.136
H -1.503 3.149 -2.589
H -1.663 2.375 -0.169
H -2.955 1.315 -0.736
H -1.623 0.643 0.195
H -2.476 -0.408 -2.550
H -1.089 -1.034 -1.650
H -0.883 -0.472 -3.308
H 0.911 1.050 -2.586
H 0.523 2.477 -1.639
H 0.536 1.106 0.435
H 3.054 1.011 -1.269
H 2.449 2.446 -0.431
H 3.340 0.062 0.759
H 0.772 -2.375 0.250
H 2.956 -2.292 1.374
H 3.061 -2.144 -0.252
H 1.980 0.657 2.275
H -0.964 -0.907 4.606

O=C[C@]1([N+](=O)[O-])C[C@H](/C(F)=N/O)[C@@H](NCc2ncns2)CS1, C10H12FN5O4S2

Rotational constants (GHz): 0.368, 0.159, 0.135

34
O=C[C@]1([N+](=O)[O-])C[C@H](/C(F)=N/O)[C@@H](NCc2ncns2)CS1 C10H12FN5O4S2
O 0.815 -2.143 3.953
C 1.061 -0.971 3.902
C 0.493 -0.064 2.792
N -0.116 1.136 3.533
O -1.276 1.426 3.291
O 0.606 1.709 4.329
C -0.537 -0.791 1.952
C -1.021 -0.054 0.697
C -1.983 -0.926 -0.035
F -1.458 -2.036 -0.553
N -3.212 -0.641 -0.137
O -3.913 -1.612 -0.850
C 0.118 0.375 -0.233
N -0.479 0.958 -1.426
C 0.439 1.394 -2.465
C 1.015 0.220 -3.190
N 2.198 0.212 -3.749
C 2.375 -1.001 -4.353
N 1.429 -1.907 -4.286
S 0.186 -1.260 -3.416
C 1.069 1.313 0.506
S 1.932 0.494 1.864
H 1.710 -0.457 4.625
H -1.396 -1.028 2.580
H -0.075 -1.737 1.669
H -1.583 0.831 0.996
H -4.808 -1.264 -0.834
H 0.682 -0.510 -0.540
H -1.124 1.698 -1.181
H 1.274 2.012 -2.123
H -0.130 1.993 -3.177
H 3.294 -1.215 -4.876
H 1.875 1.651 -0.145
H 0.541 2.195 0.878

O=C[C@]1([N+](=O)[O-])C[C@H](/C(F)=N\O)[C@H](NCc2ncns2)CS1, C10H12FN5O4S2

Rotational constants (GHz): 0.342, 0.174, 0.144

34
O=C[C@]1([N+](=O)[O-])C[C@H](/C(F)=N\O)[C@H](NCc2ncns2)CS1 C10H12FN5O4S2
O -3.880 -1.497 -1.402
C -3.677 -1.382 -0.226
C -2.542 -0.511 0.333
N -3.175 0.310 1.453
O -2.488 0.664 2.392
O -4.352 0.594 1.282
C -2.023 0.464 -0.715
C -0.779 1.232 -0.280
C -0.376 2.223 -1.326
F -0.866 2.035 -2.548
N 0.387 3.228 -1.200
O 0.835 3.324 0.129
C 0.410 0.294 0.009
N 0.751 -0.452 -1.195
C 2.174 -0.596 -1.463
C 2.951 -1.259 -0.360
N 3.477 -0.611 0.653
C 4.025 -1.519 1.512
N 3.958 -2.802 1.242
S 3.163 -2.951 -0.193
C 0.097 -0.572 1.225
S -1.318 -1.672 0.958
H -4.261 -1.922 0.535
H -2.834 1.148 -0.969
H -1.813 -0.119 -1.609
H -0.977 1.804 0.630
H 1.353 4.132 0.104
H 1.263 0.920 0.276
H 0.288 -1.353 -1.199
H 2.286 -1.159 -2.388
H 2.603 0.393 -1.619
H 4.516 -1.184 2.413
H -0.097 0.043 2.101
H 0.922 -1.249 1.444

O=C[C@]1([N+](=O)[O-])C[C@H](/C(F)=N\O)[C@@H](NCc2ncns2)CS1, C10H12FN5O4S2

Rotational constants (GHz): 0.547, 0.122, 0.117

34
O=C[C@]1([N+](=O)[O-])C[C@H](/C(F)=N\O)[C@@H](NCc2ncns2)CS1 C10H12FN5O4S2
O -0.215 -2.394 -4.434
C 0.515 -2.849 -3.599
C 0.582 -2.290 -2.170
N 0.442 -3.499 -1.251
O 0.892 -3.434 -0.123
O -0.172 -4.445 -1.723
C -0.583 -1.353 -1.891
C -0.500 -0.620 -0.551
C -1.723 0.220 -0.360
F -2.174 0.805 -1.476
N -2.356 0.528 0.692
O -1.819 -0.133 1.813
C 0.760 0.267 -0.427
N 0.808 0.999 0.838
C 0.314 2.370 0.779
C 0.043 2.866 2.165
N -0.784 2.287 3.010
C -0.795 3.008 4.169
N -0.052 4.084 4.274
S 0.754 4.252 2.850
C 2.017 -0.589 -0.498
S 2.198 -1.522 -2.037
H 1.215 -3.671 -3.806
H -1.507 -1.932 -1.951
H -0.604 -0.642 -2.715
H -0.477 -1.336 0.272
H -1.811 0.582 2.471
H 0.773 0.986 -1.252
H 0.280 0.489 1.536
H 1.066 3.006 0.308
H -0.616 2.479 0.209
H -1.416 2.697 4.994
H 2.051 -1.275 0.345
H 2.894 0.055 -0.461

C[S@](=O)/C=C\C=N\C(C)(C)C, C8H15NOS

Rotational constants (GHz): 1.659, 0.553, 0.495

26
C[S@](=O)/C=C\C=N\C(C)(C)C C8H15NOS
C 2.596 -0.499 -1.487
S 1.435 0.670 -2.221
O 2.051 1.118 -3.494
C 1.758 2.003 -1.082
C 1.065 2.289 0.028
C -0.005 1.448 0.565
N -0.068 0.215 0.256
C -1.175 -0.629 0.722
C -0.532 -1.789 1.479
C -1.857 -1.153 -0.540
C -2.197 0.067 1.613
H 2.599 -1.371 -2.137
H 2.254 -0.755 -0.488
H 3.580 -0.037 -1.478
H 2.528 2.660 -1.471
H 1.284 3.209 0.556
H -0.728 1.939 1.219
H 0.196 -2.294 0.845
H -0.021 -1.428 2.371
H -1.292 -2.509 1.781
H -1.130 -1.644 -1.185
H -2.637 -1.867 -0.275
H -2.309 -0.334 -1.099
H -2.968 -0.649 1.895
H -2.685 0.894 1.097
H -1.743 0.445 2.529